Reaction enthalpies from bond strengths (calculated, gas phase, 298.15 K, bond dissociation enthalpies in kcal/mol, machine-learned potential, ±0.5 kcal/mol)

CCNCC(N)=O + Cl → CCCl + NCC(N)=O; broken C-N in CCNCC(N)=O 82.4, Cl-H in Cl 103.0; formed C-Cl in CCCl 84.7, N-H in NCC(N)=O 99.6; ΔH 185.4 - 184.3 = 1.1 kcal/mol

CC(=O)Oc1cccc(C(N)=O)n1 + Cl → CC(=O)OCl + NC(=O)c1ccccn1; broken O-C in CC(=O)Oc1cccc(C(N)=O)n1 98.7, Cl-H in Cl 103.0; formed O-Cl in CC(=O)OCl 47.0, C-H in NC(=O)c1ccccn1 108.2; ΔH 201.7 - 155.2 = 46.5 kcal/mol